Calculated tautomeric equilibria (gas phase, 298.15 K, machine-learned potential, ±2 kJ/mol)

tautomer A	tautomer B	ΔH (A to B) (kJ/mol)	ΔG (A to B) (kJ/mol)
C=Cc1cccc(C(O)=NCF)c1	C=Cc1cccc(C(=O)NCF)c1	-39.4	-38.4
C=CCN=CCC(=O)OC	C=CCNC=CC(=O)OC	-28.5	-24.2